## Conformers, calculated (isolated molecules, atoms numbered as in the SMILES, hydrogens last, from a machine-learned potential, ±0.004 eV)

### C#CC[C@H]1C[C@H]1CC(=O)O

{"conformer": "1", "shape": "C2-C3-C4-C5 -149°; C5-C6-C7-C8 -91°; C6-C7-C8-O9 -9°; C7-C8-O10-H20 178°", "energy_above_the_lowest_ev": 0.000}
{"conformer": "2", "shape": "C2-C3-C4-C5 -146°; C5-C6-C7-C8 165°; C6-C7-C8-O9 20°; C7-C8-O10-H20 -178°", "energy_above_the_lowest_ev": 0.001}
{"conformer": "3", "shape": "C2-C3-C4-C5 85°; C5-C6-C7-C8 147°; C6-C7-C8-O9 -5°; C7-C8-O10-H20 180°", "energy_above_the_lowest_ev": 0.004}
{"conformer": "4", "shape": "C2-C3-C4-C5 -154°; C5-C6-C7-C8 153°; C6-C7-C8-O9 -147°; C7-C8-O10-H20 179°", "energy_above_the_lowest_ev": 0.032}
{"conformer": "5", "shape": "C2-C3-C4-C5 87°; C5-C6-C7-C8 -91°; C6-C7-C8-O9 -10°; C7-C8-O10-H20 179°", "energy_above_the_lowest_ev": 0.033}

### C#CC[C@H]1C[C@H]1CO

{"conformer": "1", "shape": "C2-C3-C4-C5 -148°; C5-C6-C7-O8 155°; C6-C7-O8-H18 -59°", "energy_above_the_lowest_ev": 0.000}
{"conformer": "2", "shape": "C2-C3-C4-C5 -148°; C5-C6-C7-O8 -83°; C6-C7-O8-H18 51°", "energy_above_the_lowest_ev": 0.102}
{"conformer": "3", "shape": "C2-C3-C4-C5 85°; C5-C6-C7-O8 145°; C6-C7-O8-H18 171°", "energy_above_the_lowest_ev": 0.114}
{"conformer": "4", "shape": "C2-C3-C4-C5 -150°; C5-C6-C7-O8 15°; C6-C7-O8-H18 171°", "energy_above_the_lowest_ev": 0.130}